Computed vibrations (gas phase, harmonic)

C=CO[C@@H](C=C)/C=C/C1CC1, C10H14O

Vibrational wavenumbers, cm⁻¹: 37, 57, 72, 100, 134, 163, 179, 210, 267, 310, 352, 412, 452, 549, 584, 617, 680, 709, 781, 817, 827, 830, 858, 923, 946, 949, 966, 991, 994, 1017, 1025, 1043, 1052, 1082, 1111, 1130, 1134, 1153, 1204, 1228, 1239, 1257, 1316, 1323, 1349, 1364, 1374, 1412, 1445, 1451, 1472, 1515, 1676, 1697, 1719, 3012, 3118, 3145, 3153, 3158, 3158, 3164, 3172, 3183, 3203, 3235, 3248, 3257, 3280
Zero-point energy: 134.4 kcal/mol
Entropy at 298.15 K (vibrations below 60 cm^-1 counted as 60): 453.9 J/(mol K)
Rotational constants (GHz): 1.606, 0.645, 0.509

C=CO[C@@H](C=C)/C=C\C1CC1, C10H14O

Vibrational wavenumbers, cm⁻¹: 26, 66, 82, 103, 127, 164, 197, 236, 281, 309, 365, 393, 472, 565, 623, 645, 703, 734, 749, 782, 828, 837, 882, 892, 916, 957, 960, 968, 988, 991, 1011, 1022, 1043, 1050, 1075, 1133, 1137, 1174, 1205, 1223, 1230, 1284, 1319, 1341, 1348, 1368, 1397, 1446, 1447, 1460, 1474, 1512, 1679, 1694, 1708, 3004, 3128, 3144, 3149, 3152, 3167, 3168, 3179, 3201, 3215, 3231, 3246, 3247, 3273
Zero-point energy: 134.6 kcal/mol
Entropy at 298.15 K (vibrations below 60 cm^-1 counted as 60): 448.2 J/(mol K)
Rotational constants (GHz): 1.315, 0.888, 0.639

CNc1nncc2ncnnc12, C6H6N6

Vibrational wavenumbers, cm⁻¹: 78, 96, 135, 178, 182, 257, 333, 399, 441, 454, 459, 510, 576, 624, 653, 722, 746, 841, 855, 900, 946, 979, 1013, 1054, 1086, 1130, 1163, 1195, 1214, 1290, 1304, 1353, 1401, 1425, 1467, 1475, 1488, 1523, 1533, 1589, 1613, 1647, 3050, 3117, 3158, 3202, 3212, 3649
Zero-point energy: 82.5 kcal/mol
Entropy at 298.15 K (vibrations below 60 cm^-1 counted as 60): 403.6 J/(mol K)
Rotational constants (GHz): 1.784, 0.859, 0.582

N#Cc1cc(Cl)nc(CN)n1, C6H5ClN4

Vibrational wavenumbers, cm⁻¹: 12, 111, 117, 154, 178, 182, 241, 293, 377, 394, 464, 484, 565, 579, 650, 658, 766, 868, 885, 896, 911, 971, 1002, 1131, 1165, 1195, 1206, 1314, 1342, 1394, 1406, 1436, 1474, 1588, 1600, 1680, 2292, 3055, 3096, 3241, 3516, 3593
Zero-point energy: 69.3 kcal/mol
Entropy at 298.15 K (vibrations below 60 cm^-1 counted as 60): 419.9 J/(mol K)
Rotational constants (GHz): 1.052, 0.789, 0.453

C[C@@H](CCS)C(=O)O, C5H10O2S

Vibrational wavenumbers, cm⁻¹: 39, 47, 119, 169, 216, 223, 269, 284, 314, 467, 493, 602, 616, 676, 755, 768, 810, 890, 916, 1015, 1023, 1102, 1115, 1139, 1173, 1215, 1266, 1312, 1315, 1337, 1392, 1414, 1433, 1477, 1486, 1507, 1515, 1807, 2699, 3036, 3043, 3070, 3076, 3089, 3121, 3126, 3135, 3770
Zero-point energy: 92.7 kcal/mol
Entropy at 298.15 K (vibrations below 60 cm^-1 counted as 60): 406.2 J/(mol K)
Rotational constants (GHz): 2.450, 0.983, 0.907

Cc1nc(C(F)(F)F)cc(S(C)(=O)=O)n1, C7H7F3N2O2S

Vibrational wavenumbers, cm⁻¹: 8, 25, 29, 89, 108, 134, 176, 185, 196, 235, 274, 282, 323, 335, 368, 375, 458, 510, 524, 539, 584, 605, 609, 689, 718, 775, 798, 850, 920, 929, 978, 983, 1007, 1020, 1068, 1137, 1182, 1199, 1219, 1225, 1240, 1350, 1377, 1386, 1394, 1437, 1448, 1454, 1465, 1489, 1496, 1609, 1622, 3056, 3065, 3134, 3170, 3174, 3189, 3244
Zero-point energy: 92.2 kcal/mol
Entropy at 298.15 K (vibrations below 60 cm^-1 counted as 60): 506.0 J/(mol K)
Rotational constants (GHz): 0.881, 0.341, 0.272